# Calculated vibrations of CC(=O)C/C=C\[C@@H](O)[Si](C)(C)C, C9H18O2Si (gas phase, harmonic)

Frequencies (harmonic, cm-1): 20, 41, 53, 86, 118, 144, 150, 159, 159, 168, 175, 199, 210, 218, 222, 279, 330, 353, 407, 455, 527, 583, 624, 667, 681, 693, 704, 706, 732, 745, 765, 794, 831, 864, 867, 871, 890, 942, 984, 994, 1034, 1055, 1126, 1157, 1198, 1250, 1279, 1282, 1286, 1292, 1328, 1341, 1396, 1412, 1433, 1456, 1462, 1463, 1467, 1469, 1471, 1480, 1483, 1486, 1691, 1760, 2950, 3026, 3028, 3029, 3040, 3067, 3107, 3109, 3109, 3110, 3112, 3118, 3123, 3127, 3135, 3162, 3166, 3623
Zero-point energy: 158.8 kcal/mol
Entropy at 298.15 K (vibrations below 60 cm^-1 counted as 60): 537.2 J/(mol K)
Rotational constants (GHz): 1.672, 0.400, 0.378